Tautomeric equilibria, calculated (gas phase, 298.15 K, ±1.7 kJ/mol)

tautomer A: tautomer B; ΔH (A to B) (kJ/mol); ΔG (A to B) (kJ/mol)
COC(=O)C(N)C(C)C: COC(O)C(=N)C(C)C; 80; 82
COC(=O)C(N)C(C)C: COC(O)=C(N)C(C)C; 111; 109
COC(=O)C(N)C(C)C: COC(O)C(N)=C(C)C; 94; 92
COC(=O)C(N)C(F)(F)F: COC(O)=C(N)C(F)(F)F; 88; 88
COC(=O)C(N)C(F)(F)F: COC(O)C(=N)C(F)(F)F; 101; 101
COC(=O)C(N)C=O: COC(=O)C(=N)CO; 13; 14
COC(=O)C(N)C=O: COC(O)=C(N)C=O; 52; 53
COC(=O)C(N)C=O: COC(O)C(=N)C=O; 89; 90
COC(=O)C(N)C=O: COC(=O)C(N)=CO; -7; -6
COC(=O)C(N)N: COC(O)C(=N)N; 35; 37
COC(=O)C(N)N: COC(O)=C(N)N; 98; 98
COC(=O)C(N)N(C)C: COC(O)=C(N)N(C)C; 99; 96
COC(=O)C(N)N(C)C: COC(O)C(=N)N(C)C; 44; 44
COC(=O)C(N)NC(C)=O: C=C(O)NC(N)=C(O)OC; 195; 198
COC(=O)C(N)NC(C)=O: C=C(O)NC(=N)C(O)OC; 131; 137
COC(=O)C(N)NC(C)=O: COC(O)=C(N)NC(C)=O; 91; 91
COC(=O)C(N)NC(C)=O: COC(O)=C(N)N=C(C)O; 115; 118